Electron affinities of radicals (calculated, isolated molecules, 298.15 K, ±2 kJ/mol)

radical: anion; electron affinity (kJ/mol)
C1CC2NCNCC2[N]1: C1CC2NCNCC2[N-]1; 63
CC1CC(N)CCC[N]1: CC1CC(N)CCC[N-]1; 85
CON1CCC(C[NH])C1: CON1CCC(C[NH-])C1; 92
C1CC2NC[N]CC2N1: C1CC2NC[N-]CC2N1; 102
CC1CC([NH])CCCN1: CC1CC([NH-])CCCN1; 106
C1[N]C2CCNC2CN1: C1[N-]C2CCNC2CN1; 114
CON1CC([NH])CC1=O: CON1CC([NH-])CC1=O; 141
[NH]c1coc(Cl)n1: [NH-]c1coc(Cl)n1; 160
N#C[CH]C1C=COC=C1: N#C[CH-]C1C=COC=C1; 166
O=C([C]1CC1)C1CC1: O=C([C-]1CC1)C1CC1; 167
CON1CC(N)[CH]C1=O: CON1CC(N)[CH-]C1=O; 194
[O]B(O)c1ccon1: [O-]B(O)c1ccon1; 340
COCN(CF)C([O])=O: COCN(CF)C(=O)[O-]; 375
FC(F)C1=N[N]C=N1: FC(F)c1nc[n-]n1; 386